## Tautomeric equilibria, computed (isolated molecules, 298.15 K, machine-learned potential, ±1.7 kJ/mol)

tautomer A	tautomer B	ΔH (A to B) (kJ/mol)	ΔG (A to B) (kJ/mol)
CC(=O)NC(N)C(=O)O	CC(O)=NC(=N)C(O)O	94	94
CC(=O)NC(N)C(=O)O	C=C(O)NC(=N)C(O)O	151	152
CC(=O)NC(N)C(=O)O	CC(O)=NC(N)=C(O)O	123	123
CC(=O)NC(N)C(=O)O	C=C(O)N=C(N)C(O)O	148	148
N#Cc1cc(=O)[nH]c(=O)[nH]1	N#CC1=NC(O)=NC(=O)C1	131	129
N#Cc1cc(=O)[nH]c(=O)[nH]1	N#CC1=NC(=O)N=C(O)C1	127	126
N#Cc1cc(=O)[nH]c(=O)[nH]1	N#Cc1cc(=O)[nH]c(O)n1	33	34
N#Cc1cc(=O)[nH]c(=O)[nH]1	N#Cc1cc(=O)nc(O)[nH]1	69	69
[N-]=[N+]=Nc1ncccc1C(N)=O	[N-]=[N+]=Nc1ncccc1C(=N)O	54	55
COC(=O)CC#CCS(C)(=O)=O	COC(O)=CC#CCS(C)(=O)=O	69	71
CC(=O)CC(N)O	CC(O)=CC(N)O	37	40
CC(=O)CC(N)O	C=C(O)CC(N)O	49	53
Nc1ccnc(F)c1	N=c1cc[nH]c(F)c1	90	88
CC(=O)NCNC(=O)Cc1cccs1	C=C(O)NCNC(O)=Cc1cccs1	197	198
CC(=O)NCNC(=O)Cc1cccs1	C=C(O)NCN=C(O)Cc1cccs1	171	174
CC(=O)NCNC(=O)Cc1cccs1	C=C(O)NCNC(=O)Cc1cccs1	104	108
CC(=O)NCNC(=O)Cc1cccs1	CC(O)=NCNC(=O)Cc1cccs1	60	60
NNc1ncn[nH]1	NNc1nc[nH]n1	0	0
NNc1ncn[nH]1	NNc1nnc[nH]1	28	28
NNc1ncn[nH]1	NN=c1nc[nH][nH]1	86	87
NNc1ncn[nH]1	NN=c1[nH]cn[nH]1	45	40
CN(CF)C(=O)CCO	CN(CF)C(O)=CCO	89	91
CS(=O)CC(=O)C=[N+]=[N-]	CS(=O)C=C(O)C=[N+]=[N-]	36	39
CC(=O)c1ccccc1F	C=C(O)c1ccccc1F	50	51
N#CC1CCCCC1=O	N#CC1=C(O)CCCC1	7	7
N#CC1CCCCC1=O	N#CC1CCCC=C1O	38	38